Geometry (computed, isolated molecules, Å, at the energy minimum)

40
C14H23FN2
C 1.9709 1.7669 -1.4650
H 2.4291 -1.4489 1.5277
H -1.1761 2.5137 -0.3002
C -1.0593 0.0534 2.2880
C -2.5362 -1.9367 2.4694
C -2.2265 -0.7405 1.6876
C -0.1075 2.6383 -0.4554
N -1.2611 0.0339 -0.4125
H -2.9846 -3.8153 3.6577
H 0.8767 -2.6627 0.1292
N 0.1982 -0.5814 1.9198
H -1.6533 0.1188 -1.3365
H 2.5062 1.8464 -0.5225
H -1.2635 1.4984 -2.6071
C 0.9639 0.0049 0.8185
H 0.1138 2.4136 -3.1722
H 1.3725 0.9838 1.0852
H -0.0435 -1.6411 -1.8740
H 2.3335 -2.5709 -0.8697
C 0.2029 0.0997 -0.5577
H -3.1079 -0.0953 1.6663
C -2.7724 -2.9382 3.0989
C 1.5422 -1.9856 -0.4049
H -1.1968 -1.9885 0.2708
H -1.1150 1.0823 1.9276
H 2.0685 2.7210 -1.9845
H 1.4405 -0.7507 -2.1609
H 0.0625 3.5729 -0.9923
C 0.4802 1.4783 -1.2663
H 2.4719 1.0100 -2.0655
H 0.8055 -0.6357 2.7234
C 2.0992 -0.9976 0.5924
C 0.7668 -1.1035 -1.3822
H -1.1483 0.0674 3.3732
C -1.8565 -1.1192 0.2469
H -2.7595 -1.4104 -0.2893
H 0.3714 2.7335 0.5195
H 0.1476 0.6577 -3.2715
F 3.2182 -0.3705 0.0439
C -0.1742 1.4977 -2.6557

Structure: C#C[C@H]1CN[C@H]2[C@H](F)CC[C@@]2(C(C)(C)C)NC1

40
C14H23FN2
H -1.0480 1.5836 -2.7409
C -1.1961 -1.7621 -1.3652
H -1.1568 -0.6759 -3.2167
N 1.3953 0.3414 0.2947
H -0.8042 1.3457 1.5616
H -0.2841 3.5022 -0.8153
N -0.8486 -1.5476 1.1228
H -2.1028 2.4819 -1.6675
H 3.0677 -0.2894 1.2776
H 0.5402 1.6357 4.5288
H 0.8556 0.5520 -2.6970
H 0.5104 -3.0261 1.5922
H 2.3447 -1.5955 0.3605
C -1.4296 1.4975 0.6824
C -0.3434 -1.2932 -0.2052
H 0.8896 2.7334 0.2485
C 0.1655 -2.0783 2.0138
C -0.4531 -1.2235 -2.5960
C 0.2759 0.0742 -0.6148
C 0.7912 0.8322 3.8818
H -0.0553 -2.0393 -3.1971
C 1.4079 -1.1992 2.2639
H -0.2993 -2.3038 2.9730
H -1.2979 -2.8456 -1.3577
H 0.5129 -1.9684 -0.3152
C 0.6779 -0.3118 -2.0584
H -1.3050 -0.7438 1.5225
H 1.6131 -0.8742 -2.0063
H 2.1273 -1.8324 2.7944
C -1.5743 1.5350 -1.7872
C 2.1107 -0.7162 0.9784
H -2.3177 0.7483 -1.8317
C 0.3206 2.6069 -0.6697
H 1.0137 2.5451 -1.5126
C 1.0837 -0.0723 3.1394
H -1.8638 2.4969 0.7465
H 2.0448 0.9877 -0.1219
F -2.4988 -1.2734 -1.2879
C -0.6104 1.3840 -0.6028
H -2.2594 0.7882 0.6843

Structure: C#C[C@H]1CN[C@H]2[C@@H](F)CC[C@]2(C(C)(C)C)NC1